# Enthalpies of homolysis, computed (gas phase, 298.15 K, some bonds left out, ±3 kJ/mol)

## C=CC=C(C(=O)OC(C)=O)c1ccccc1

bond: radicals formed; enthalpy of homolysis (kJ/mol)
- C-C: [CH]=C (vinyl radical) + [CH]=C(C(=O)OC(C)=O)c1ccccc1; 499.6
- C-C: C=CC=[C]c1ccccc1 + CC(=O)O[C]=O; 397.0
- C-O: C=CC=C([C]=O)c1ccccc1 + CC([O])=O; 371.3
- C-O: C=CC=C(C([O])=O)c1ccccc1 + C[C]=O (acetyl radical); 375.3
- C-C: C=CC=C(C(=O)O[C]=O)c1ccccc1 + [CH3] (methyl radical); 384.5
- C-C: C=CC=[C]C(=O)OC(C)=O + [c]1ccccc1 (phenyl radical); 492.8
- C-H: [CH]=CC=C(C(=O)OC(C)=O)c1ccccc1 + [H] (hydrogen atom); 471.2
- C-H: C=[C]C=C(C(=O)OC(C)=O)c1ccccc1 + [H] (hydrogen atom); 402.3
- C-H: C=C[C]=C(C(=O)OC(C)=O)c1ccccc1 + [H] (hydrogen atom); 437.6
- C-H: [CH2]C(=O)OC(=O)C(=CC=C)c1ccccc1 + [H] (hydrogen atom); 414.8
- C-H: C=CC=C(C(=O)OC(C)=O)c1[c]cccc1 + [H] (hydrogen atom); 475.6
- C-H: C=CC=C(C(=O)OC(C)=O)c1c[c]ccc1 + [H] (hydrogen atom); 472.0
- C-H: C=CC=C(C(=O)OC(C)=O)c1cc[c]cc1 + [H] (hydrogen atom); 477.6

## C=CC=C(C(=O)OC(C)=O)c1ccncc1

- C-C: [CH]=C (vinyl radical) + [CH]=C(C(=O)OC(C)=O)c1ccncc1; 498.5
- C-C: C=CC=[C]c1ccncc1 + CC(=O)O[C]=O; 395.8
- C-O: C=CC=C([C]=O)c1ccncc1 + CC([O])=O; 370.8
- C-O: C=CC=C(C([O])=O)c1ccncc1 + C[C]=O (acetyl radical); 376.3
- C-C: C=CC=C(C(=O)O[C]=O)c1ccncc1 + [CH3] (methyl radical); 386.7
- C-C: C=CC=[C]C(=O)OC(C)=O + [c]1ccncc1; 488.1
- C-H: [CH]=CC=C(C(=O)OC(C)=O)c1ccncc1 + [H] (hydrogen atom); 469.4
- C-H: C=[C]C=C(C(=O)OC(C)=O)c1ccncc1 + [H] (hydrogen atom); 402.7
- C-H: C=C[C]=C(C(=O)OC(C)=O)c1ccncc1 + [H] (hydrogen atom); 437.2
- C-H: [CH2]C(=O)OC(=O)C(=CC=C)c1ccncc1 + [H] (hydrogen atom); 414.7
- C-H: C=CC=C(C(=O)OC(C)=O)c1[c]cncc1 + [H] (hydrogen atom); 477.7
- C-H: C=CC=C(C(=O)OC(C)=O)c1c[c]ncc1 + [H] (hydrogen atom); 449.9

## C=CC=C(C(=O)OC)c1ccc(Cl)cc1

- C-C: [CH]=C (vinyl radical) + [CH]=C(C(=O)OC)c1ccc(Cl)cc1; 495.3
- C-C: C=CC=[C]c1ccc(Cl)cc1 + CO[C]=O; 406.3
- C-O: C=CC=C([C]=O)c1ccc(Cl)cc1 + C[O] (methoxy radical); 411.2
- C-O: C=CC=C(C([O])=O)c1ccc(Cl)cc1 + [CH3] (methyl radical); 361.5
- C-C: C=CC=[C]C(=O)OC + Clc1cc[c]cc1; 487.1
- C-Cl: C=CC=C(C(=O)OC)c1cc[c]cc1 + [Cl] (chlorine atom); 406.3
- C-H: [CH]=CC=C(C(=O)OC)c1ccc(Cl)cc1 + [H] (hydrogen atom); 468.8
- C-H: C=[C]C=C(C(=O)OC)c1ccc(Cl)cc1 + [H] (hydrogen atom); 403.1
- C-H: C=C[C]=C(C(=O)OC)c1ccc(Cl)cc1 + [H] (hydrogen atom); 429.8
- C-H: [CH2]OC(=O)C(=CC=C)c1ccc(Cl)cc1 + [H] (hydrogen atom); 420.8
- C-H: C=CC=C(C(=O)OC)c1[c]cc(Cl)cc1 + [H] (hydrogen atom); 474.0
- C-H: C=CC=C(C(=O)OC)c1c[c]c(Cl)cc1 + [H] (hydrogen atom); 478.4

## C=CC=C(C(=O)OC)c1ccc(OC)cc1

- C-C: [CH]=C (vinyl radical) + [CH]=C(C(=O)OC)c1ccc(OC)cc1; 491.0
- C-C: C=CC=[C]c1ccc(OC)cc1 + CO[C]=O; 406.8
- C-O: C=CC=C([C]=O)c1ccc(OC)cc1 + C[O] (methoxy radical); 409.1
- C-O: C=CC=C(C([O])=O)c1ccc(OC)cc1 + [CH3] (methyl radical); 358.0
- C-C: C=CC=[C]C(=O)OC + COc1cc[c]cc1; 488.7
- C-O: C=CC=C(C(=O)OC)c1cc[c]cc1 + C[O] (methoxy radical); 426.6
- C-O: C=CC=C(C(=O)OC)c1ccc([O])cc1 + [CH3] (methyl radical); 267.0
- C-H: [CH]=CC=C(C(=O)OC)c1ccc(OC)cc1 + [H] (hydrogen atom); 468.2
- C-H: C=[C]C=C(C(=O)OC)c1ccc(OC)cc1 + [H] (hydrogen atom); 401.3
- C-H: C=C[C]=C(C(=O)OC)c1ccc(OC)cc1 + [H] (hydrogen atom); 430.1
- C-H: [CH2]OC(=O)C(=CC=C)c1ccc(OC)cc1 + [H] (hydrogen atom); 413.5
- C-H: C=CC=C(C(=O)OC)c1[c]cc(OC)cc1 + [H] (hydrogen atom); 471.4
- C-H: C=CC=C(C(=O)OC)c1c[c]c(OC)cc1 + [H] (hydrogen atom); 471.2
- C-H: [CH2]Oc1ccc(C(=CC=C)C(=O)OC)cc1 + [H] (hydrogen atom); 408.6

## C=CC=C(C(=O)Oc1ccccc1)[N+](=O)[O-]

- C-C: [CH]=C (vinyl radical) + [CH]=C(C(=O)Oc1ccccc1)[N+](=O)[O-]; 506.2
- C-O: C=CC=C([C]=O)[N+](=O)[O-] + [O]c1ccccc1 (phenoxy radical); 312.1
- C-O: C=CC=C(C([O])=O)[N+](=O)[O-] + [c]1ccccc1 (phenyl radical); 425.4
- C-H: [CH]=CC=C(C(=O)Oc1ccccc1)[N+](=O)[O-] + [H] (hydrogen atom); 469.9
- C-H: C=[C]C=C(C(=O)Oc1ccccc1)[N+](=O)[O-] + [H] (hydrogen atom); 414.5
- C-H: C=C[C]=C(C(=O)Oc1ccccc1)[N+](=O)[O-] + [H] (hydrogen atom); 441.2
- C-H: C=CC=C(C(=O)Oc1[c]cccc1)[N+](=O)[O-] + [H] (hydrogen atom); 476.7
- C-H: C=CC=C(C(=O)Oc1c[c]ccc1)[N+](=O)[O-] + [H] (hydrogen atom); 473.2
- C-H: C=CC=C(C(=O)Oc1cc[c]cc1)[N+](=O)[O-] + [H] (hydrogen atom); 474.6
- C-N: C=CC=[C]C(=O)Oc1ccccc1 + O=[N+][O-]; 277.2

## C=CC=C(C(=O)S(C)=O)C(F)F

- C-C: [CH]=C (vinyl radical) + [CH]=C(C(=O)S(C)=O)C(F)F; 488.7
- C-S: C=CC=C([C]=O)C(F)F + C[S]=O; 181.9
- C-S: C=CC=C(C(=O)[S]=O)C(F)F + [CH3] (methyl radical); 223.7
- C-C: C=CC=[C]C(=O)S(C)=O + F[CH]F; 415.1
- C-F: C=CC=C([CH]F)C(=O)S(C)=O + [F] (fluorine atom); 423.8
- C-H: [CH]=CC=C(C(=O)S(C)=O)C(F)F + [H] (hydrogen atom); 472.6
- C-H: C=[C]C=C(C(=O)S(C)=O)C(F)F + [H] (hydrogen atom); 414.9
- C-H: C=C[C]=C(C(=O)S(C)=O)C(F)F + [H] (hydrogen atom); 427.5
- C-H: [CH2]S(=O)C(=O)C(=CC=C)C(F)F + [H] (hydrogen atom); 424.3
- C-H: C=CC=C([C](F)F)C(=O)S(C)=O + [H] (hydrogen atom); 374.4

## C=CC=C(C(=O)S)c1ccc([N+](=O)[O-])cc1

- C-C: [CH]=C (vinyl radical) + [CH]=C(C(=O)S)c1ccc([N+](=O)[O-])cc1; 491.6
- C-C: C=CC=[C]c1ccc([N+](=O)[O-])cc1 + O=[C]S; 351.4
- C-S: C=CC=C([C]=O)c1ccc([N+](=O)[O-])cc1 + [SH] (sulfanyl radical); 306.5
- C-C: C=CC=[C]C(=O)S + O=[N+]([O-])c1cc[c]cc1; 486.6
- C-H: [CH]=CC=C(C(=O)S)c1ccc([N+](=O)[O-])cc1 + [H] (hydrogen atom); 469.3
- C-H: C=[C]C=C(C(=O)S)c1ccc([N+](=O)[O-])cc1 + [H] (hydrogen atom); 402.8
- C-H: C=C[C]=C(C(=O)S)c1ccc([N+](=O)[O-])cc1 + [H] (hydrogen atom); 424.7
- S-H: C=CC=C(C(=O)[S])c1ccc([N+](=O)[O-])cc1 + [H] (hydrogen atom); 367.3
- C-H: C=CC=C(C(=O)S)c1[c]cc([N+](=O)[O-])cc1 + [H] (hydrogen atom); 477.7
- C-H: C=CC=C(C(=O)S)c1c[c]c([N+](=O)[O-])cc1 + [H] (hydrogen atom); 483.7
- C-N: C=CC=C(C(=O)S)c1cc[c]cc1 + O=[N+][O-]; 305.9

## C=CC=C(C(=O)[N+](=O)[O-])c1ccc([N+](=O)[O-])cc1

- C-C: [CH]=C (vinyl radical) + [CH]=C(C(=O)[N+](=O)[O-])c1ccc([N+](=O)[O-])cc1; 500.7
- C-C: C=CC=[C]C(=O)[N+](=O)[O-] + O=[N+]([O-])c1cc[c]cc1; 486.0
- C-H: [CH]=CC=C(C(=O)[N+](=O)[O-])c1ccc([N+](=O)[O-])cc1 + [H] (hydrogen atom); 470.4
- C-H: C=[C]C=C(C(=O)[N+](=O)[O-])c1ccc([N+](=O)[O-])cc1 + [H] (hydrogen atom); 400.8
- C-H: C=C[C]=C(C(=O)[N+](=O)[O-])c1ccc([N+](=O)[O-])cc1 + [H] (hydrogen atom); 428.4
- C-H: C=CC=C(C(=O)[N+](=O)[O-])c1[c]cc([N+](=O)[O-])cc1 + [H] (hydrogen atom); 478.3
- C-H: C=CC=C(C(=O)[N+](=O)[O-])c1c[c]c([N+](=O)[O-])cc1 + [H] (hydrogen atom); 484.9
- C-N: C=CC=C([C]=O)c1ccc([N+](=O)[O-])cc1 + O=[N+][O-]; 203.7
- C-N: C=CC=C(C(=O)[N+](=O)[O-])c1cc[c]cc1 + O=[N+][O-]; 304.3